A distorted molecule: calculated positions (Å) and forces (eV/Å, ±0.009); atoms in the order of the SMILES, hydrogens last

C#CC/C=N\OC(=O)CC(=O)O:

Energy above the relaxed shape: 7.097 eV

atom x y z Fx Fy Fz
C1 -4.491 1.092 0.810 -6.545 2.049 3.577
C2 -3.514 0.815 0.314 5.428 -1.630 -4.031
C3 -2.376 0.498 -0.417 5.425 0.421 0.764
C4 -1.296 -0.010 0.635 3.927 -0.520 -10.566
N5 -0.078 -0.461 0.327 -1.801 0.918 -1.044
O6 0.203 -0.456 -1.211 -5.852 1.471 4.540
C7 1.426 -0.714 -1.617 -2.149 0.715 38.622
O8 1.550 -0.763 -2.588 7.022 -2.124 -38.545
C9 2.448 -1.027 -0.302 -5.316 -2.988 -3.950
C10 2.681 0.196 0.466 -0.791 -8.507 -2.319
O11 2.517 1.270 0.214 -1.358 9.652 -2.679
O12 3.116 -0.267 1.525 2.645 -2.147 5.928
H13 -5.332 1.482 1.242 -1.448 0.384 0.809
H14 -2.382 -0.270 -1.153 -0.705 -0.602 -0.623
H15 -1.806 1.369 -0.918 -1.308 -0.987 0.708
H16 -1.451 -0.072 1.555 -1.585 -0.290 7.796
H17 3.219 -1.478 -0.847 1.913 -0.173 -0.164
H18 1.865 -1.970 0.233 1.691 2.881 -0.824
H19 3.426 0.488 1.970 0.806 1.476 2.003

Bond to hydrogen, length, relaxed length, force on H away from its neighbour:
C1–H13 1.023 1.061 1.679
C3–H14 1.064 1.092 0.870
C3–H15 1.155 1.092 -1.697
C4–H16 0.935 1.082 7.953
C9–H17 1.046 1.088 1.570
C9–H18 1.231 1.086 -3.366
O12–H19 0.930 0.964 2.426